Binding of pairs of molecules (calculated, isolated molecules, best geometry found, against the relaxed molecules far apart, machine-learned potential, ±0.004 eV)

pair,energy gained on contact (eV)
[SiH3]C[C@@H]1CO1 with CC(=O)O (acetic acid),0.451